## Conformers (calculated, gas phase, atoms numbered as in the SMILES, hydrogens last, machine-learned potential, ±0.1 kcal/mol)

### CC(C)(C)[C@H](C=O)/C=C/c1cccs1

conformer: shape | energy above the lowest (kcal/mol)
- 1: C1-C2-C5-C6 -59°; C2-C5-C6-O7 103°; C2-C5-C8-C9 -122°; C8-C9-C10-C11 176° | 0.00
- 2: C1-C2-C5-C6 63°; C2-C5-C6-O7 -10°; C2-C5-C8-C9 96°; C8-C9-C10-C11 178° | 0.63
- 3: C1-C2-C5-C6 -52°; C2-C5-C6-O7 -92°; C2-C5-C8-C9 -104°; C8-C9-C10-C11 0° | 1.16
- 4: C1-C2-C5-C6 70°; C2-C5-C6-O7 119°; C2-C5-C8-C9 147°; C8-C9-C10-C11 -10° | 2.61

### CC(C)(C)/C=C\C(C=O)C=O

- 1: C1-C2-C5-C6 -20°; C5-C6-C7-C8 -78°; C6-C7-C8-O9 138°; C6-C7-C10-O11 11° | 0.00
- 2: C1-C2-C5-C6 -11°; C5-C6-C7-C8 -81°; C6-C7-C8-O9 148°; C6-C7-C10-O11 7° | 0.04
- 3: C1-C2-C5-C6 -8°; C5-C6-C7-C8 151°; C6-C7-C8-O9 -3°; C6-C7-C10-O11 -118° | 0.56
- 4: C1-C2-C5-C6 -21°; C5-C6-C7-C8 -62°; C6-C7-C8-O9 -17°; C6-C7-C10-O11 -173° | 1.89
- 5: C1-C2-C5-C6 142°; C5-C6-C7-C8 -58°; C6-C7-C8-O9 146°; C6-C7-C10-O11 110° | 3.47

### CC(C)(C)/C=C/[C@H](C=O)CCO

- 1: C1-C2-C5-C6 120°; C5-C6-C7-C8 -115°; C6-C7-C8-O9 -125°; C6-C7-C10-C11 41°; C7-C10-C11-O12 49°; hydrogen bond O12-H···O9 2.10 Å | 0.00
- 2: C1-C2-C5-C6 120°; C5-C6-C7-C8 -110°; C6-C7-C8-O9 -109°; C6-C7-C10-C11 -173°; C7-C10-C11-O12 59° | 0.62
- 3: C1-C2-C5-C6 1°; C5-C6-C7-C8 -116°; C6-C7-C8-O9 150°; C6-C7-C10-C11 175°; C7-C10-C11-O12 49°; hydrogen bond O12-H···O9 2.20 Å | 0.70
- 4: C1-C2-C5-C6 123°; C5-C6-C7-C8 36°; C6-C7-C8-O9 -137°; C6-C7-C10-C11 50°; C7-C10-C11-O12 53°; hydrogen bond O12-H···O9 2.10 Å | 0.77
- 5: C1-C2-C5-C6 -120°; C5-C6-C7-C8 30°; C6-C7-C8-O9 -118°; C6-C7-C10-C11 -155°; C7-C10-C11-O12 -50°; hydrogen bond O12-H···O9 2.18 Å | 0.88

### CC(C)(C)/C=C/[C@H](C=O)CCl

- 1: C1-C2-C5-C6 -124°; C5-C6-C7-C8 -112°; C6-C7-C8-O9 -117°; C6-C7-C10-Cl11 -66° | 0.00
- 2: C1-C2-C5-C6 -2°; C5-C6-C7-C8 -116°; C6-C7-C8-O9 -97°; C6-C7-C10-Cl11 -172° | 0.45
- 3: C1-C2-C5-C6 -120°; C5-C6-C7-C8 32°; C6-C7-C8-O9 -104°; C6-C7-C10-Cl11 -166° | 0.85
- 4: C1-C2-C5-C6 -123°; C5-C6-C7-C8 -112°; C6-C7-C8-O9 -148°; C6-C7-C10-Cl11 56° | 1.00
- 5: C1-C2-C5-C6 0°; C5-C6-C7-C8 -113°; C6-C7-C8-O9 134°; C6-C7-C10-Cl11 -61° | 1.83

### CC(C)(C)/C=C\[C@H](C=O)CO

- 1: C1-C2-C5-C6 -61°; C5-C6-C7-C8 -115°; C6-C7-C8-O9 -120°; C6-C7-C10-O11 -179°; C7-C10-O11-H27 -69°; hydrogen bond O11-H···O9 2.19 Å | 0.00
- 2: C1-C2-C5-C6 115°; C5-C6-C7-C8 -90°; C6-C7-C8-O9 -118°; C6-C7-C10-O11 58°; C7-C10-O11-H27 67°; hydrogen bond O11-H···O9 2.16 Å | 0.64
- 3: C1-C2-C5-C6 123°; C5-C6-C7-C8 -129°; C6-C7-C8-O9 -119°; C6-C7-C10-O11 -64°; C7-C10-O11-H27 59° | 2.06
- 4: C1-C2-C5-C6 -178°; C5-C6-C7-C8 -119°; C6-C7-C8-O9 -92°; C6-C7-C10-O11 -172°; C7-C10-O11-H27 -162° | 2.77

### CC(C)(C)/C=C\[C@H](C=O)Oc1ccccc1

- 1: C1-C2-C5-C6 -12°; C5-C6-C7-C8 -87°; C6-C7-C8-O9 64°; C6-C7-O10-C11 -75°; C7-O10-C11-C12 1° | 0.00
- 2: C1-C2-C5-C6 -17°; C5-C6-C7-C8 -87°; C6-C7-C8-O9 94°; C6-C7-O10-C11 -172°; C7-O10-C11-C12 178° | 0.05
- 3: C1-C2-C5-C6 178°; C5-C6-C7-C8 -107°; C6-C7-C8-O9 106°; C6-C7-O10-C11 -170°; C7-O10-C11-C12 -2° | 0.70